Tautomeric equilibria, computed (isolated molecules, 298.15 K, from a machine-learned potential, ±0.7 kcal/mol)

| tautomer A | tautomer B | ΔH (A to B) (kcal/mol) | ΔG (A to B) (kcal/mol) | B at equilibrium (%) |
| --- | --- | --- | --- | --- |
| CS(=O)(=O)c1cccc(NC(=O)CC2CC2)c1 | CS(=O)(=O)c1cccc(N=C(O)CC2CC2)c1 | 11.9 | 11.9 | <1 |
| CS(=O)(=O)c1cccc(NC(=O)CC2CC2)c1 | CS(=O)(=O)c1cccc(NC(O)=CC2CC2)c1 | 23.2 | 23.4 | <1 |